# Conformers of C=C[C@@H](OC(=O)C[C@H]1CO1)C(C)C, calculated (gas phase, atoms numbered as in the SMILES, hydrogens last, from a machine-learned potential, ±0.4 kJ/mol)

| conformer | shape | ΔE (kJ/mol) |
| --- | --- | --- |
| 1 | C1-C2-C3-O4 121°; C2-C3-O4-C5 -124°; C3-O4-C5-O6 0°; O4-C5-C7-C8 -175°; C5-C7-C8-C9 96° | 0.0 |
| 2 | C1-C2-C3-O4 3°; C2-C3-O4-C5 -124°; C3-O4-C5-O6 0°; O4-C5-C7-C8 150°; C5-C7-C8-C9 -150° | 0.1 |
| 3 | C1-C2-C3-O4 130°; C2-C3-O4-C5 -151°; C3-O4-C5-O6 0°; O4-C5-C7-C8 156°; C5-C7-C8-C9 -152° | 0.1 |
| 4 | C1-C2-C3-O4 130°; C2-C3-O4-C5 -155°; C3-O4-C5-O6 2°; O4-C5-C7-C8 49°; C5-C7-C8-C9 89° | 1.5 |
| 5 | C1-C2-C3-O4 130°; C2-C3-O4-C5 -126°; C3-O4-C5-O6 -1°; O4-C5-C7-C8 175°; C5-C7-C8-C9 94° | 2.2 |